**Bond lengths and angles of CO[C@H]1C=C(C)C1 (computed, isolated molecules, atoms numbered as in the SMILES, hydrogens last)**

bond: length (Å)
- C1-O2: 1.409
- O2-C3: 1.404
- C3-C4: 1.503
- C4=C5: 1.342
- C5-C6: 1.484
- C5-C7: 1.517
- C7-C3: 1.566
- C1-H8: 1.094
- C1-H9: 1.086
- C1-H10: 1.095
- C3-H11: 1.097
- C4-H12: 1.080
- C6-H13: 1.091
- C6-H14: 1.088
- C6-H15: 1.091
- C7-H16: 1.090
- C7-H17: 1.091

angle: value (degrees)
- C1-O2-C3: 111.4
- O2-C3-C4: 114.3
- O2-C3-C7: 116.5
- C4-C3-C7: 86.4
- C3-C4-C5: 94.0
- C4-C5-C6: 134.9
- C4-C5-C7: 94.5
- C6-C5-C7: 130.6
- C5-C7-C3: 85.0